Spring of single atoms of Zn, Zn25, computed

Start (Å):
Zn 3.82 0.09 0.03
Zn 3.04 2.23 0.49
Zn 0.91 3.61 0.98
Zn -1.36 3.60 1.49
Zn -3.21 1.93 2.09
Zn -3.66 -0.25 2.50
Zn -2.81 -2.44 3.01
Zn -0.84 -3.69 3.53
Zn 1.64 -3.25 4.05
Zn 3.25 -1.72 4.49
Zn 3.74 0.74 5.07
Zn 2.47 2.70 5.49
Zn 0.38 3.64 6.04
Zn -1.95 3.16 6.45
Zn -3.47 1.42 7.15
Zn -3.51 -0.96 7.49
Zn -2.28 -2.98 8.07
Zn -0.10 -3.70 8.55
Zn 2.23 -3.09 9.09
Zn 3.62 -1.06 9.54
Zn 3.56 1.31 10.14
Zn 2.12 3.14 10.71
Zn -0.17 3.73 11.05
Zn -2.38 2.79 11.62
Zn -3.74 0.65 12.15

Relaxed: Zn25
Energy released: 17.2 eV, ±2%

Heated to 2200 K, 1.5 ps at each temperature: Zn13 and 12 Zn